Calculated bond strengths of C=CN1CCC(Cl)CC1 (isolated molecules, 298.15 K, from a machine-learned potential, ±2 kJ/mol)

bond	radicals formed	bond dissociation enthalpy (kJ/mol)
C-H	[CH]=CN1CCC(Cl)CC1 + [H]	469.8
C-H	C=[C]N1CCC(Cl)CC1 + [H]	448.7
C-H	C=CN1C[CH]C(Cl)CC1 + [H]	415.0
C-N	[CH]=C + ClC1CC[N]CC1	406.1
C-H	C=CN1CC[C](Cl)CC1 + [H]	405.6
C-H	C=CN1[CH]CC(Cl)CC1 + [H]	395.8
C-Cl	C=CN1CC[CH]CC1 + [Cl]	360.1